Conformers (calculated, gas phase, atoms numbered as in the SMILES, hydrogens last, machine-learned potential, ±0.004 eV)

**C=C[C@H]1CC[C@@H](C)SC[C@H]([N+](=O)[O-])C1**

conformer	shape	relative energy (eV)
1	C1-C2-C3-C4 -120°; C9-C10-N11-O12 -38°	0.000
2	C1-C2-C3-C4 117°; C9-C10-N11-O12 -36°	0.043
3	C1-C2-C3-C4 120°; C9-C10-N11-O12 154°	0.055
4	C1-C2-C3-C4 -3°; C9-C10-N11-O12 -112°	0.071
5	C1-C2-C3-C4 -129°; C9-C10-N11-O12 -38°	0.080

**C=C[C@H]1CC[C@@H](C=C)[C@@]1(Cl)C#N**

conformer	shape	relative energy (eV)
1	C1-C2-C3-C4 125°; C5-C6-C7-C8 -125°	0.000
2	C1-C2-C3-C4 8°; C5-C6-C7-C8 -125°	0.037
3	C1-C2-C3-C4 8°; C5-C6-C7-C8 -8°	0.078
4	C1-C2-C3-C4 8°; C5-C6-C7-C8 -124°	0.145
5	C1-C2-C3-C4 120°; C5-C6-C7-C8 -136°	0.165

**C=C[C@H]1CC[C@](/C=C/c2nsc(SC)c2NC)(C(N)=O)[C@@H]2C[C@H]12**

conformer	shape	relative energy (eV)
1	C1-C2-C3-C4 115°; C5-C6-C7-C8 115°; C7-C8-C9-N10 -22°; S11-C12-S13-C14 -85°; C12-C15-N16-C17 115°	0.000
2	C1-C2-C3-C4 1°; C5-C6-C7-C8 113°; C7-C8-C9-N10 -27°; S11-C12-S13-C14 -91°; C12-C15-N16-C17 120°	0.006
3	C1-C2-C3-C4 -113°; C5-C6-C7-C8 113°; C7-C8-C9-N10 -25°; S11-C12-S13-C14 92°; C12-C15-N16-C17 114°	0.031
4	C1-C2-C3-C4 116°; C5-C6-C7-C8 -92°; C7-C8-C9-N10 14°; S11-C12-S13-C14 -118°; C12-C15-N16-C17 56°	0.117
5	C1-C2-C3-C4 -110°; C5-C6-C7-C8 -110°; C7-C8-C9-N10 21°; S11-C12-S13-C14 -93°; C12-C15-N16-C17 -116°	0.140

**C=C[C@H]1CC[C@H](/C=N\c2cncnn2)[C@@H](C(C)C)C1**

conformer	shape	relative energy (eV)
1	C1-C2-C3-C4 119°; C5-C6-C7-N8 97°; C7-N8-C9-C10 -122°; C6-C15-C16-C17 -165°; C2 on C3 equatorial; C7 on C6 equatorial; C16 on C15 equatorial	0.000
2	C1-C2-C3-C4 -120°; C5-C6-C7-N8 97°; C7-N8-C9-C10 -122°; C6-C15-C16-C17 70°; C2 on C3 equatorial; C7 on C6 equatorial; C16 on C15 equatorial	0.016
3	C1-C2-C3-C4 -2°; C5-C6-C7-N8 103°; C7-N8-C9-C10 -124°; C6-C15-C16-C17 74°; C2 on C3 equatorial; C7 on C6 equatorial; C16 on C15 equatorial	0.018
4	C1-C2-C3-C4 -2°; C5-C6-C7-N8 106°; C7-N8-C9-C10 132°; C6-C15-C16-C17 -81°; C2 on C3 equatorial; C7 on C6 equatorial; C16 on C15 equatorial	0.029
5	C1-C2-C3-C4 -122°; C5-C6-C7-N8 106°; C7-N8-C9-C10 130°; C6-C15-C16-C17 46°; C2 on C3 equatorial; C7 on C6 equatorial; C16 on C15 equatorial	0.031

**C=C[C@H]1CC[C@](C=O)(C(F)(F)F)C[C@@H]1C(=O)Nc1ccccc1**

conformer	shape	relative energy (eV)
1	C1-C2-C3-C4 129°; C5-C6-C7-O8 124°; C5-C6-C9-F10 178°; C13-C14-C15-O16 -65°; C14-C15-N17-C18 178°; C2 on C3 equatorial; C7 on C6 axial; C9 on C6 equatorial; C15 on C14 equatorial	0.000
2	C1-C2-C3-C4 -6°; C5-C6-C7-O8 126°; C5-C6-C9-F10 59°; C13-C14-C15-O16 -80°; C14-C15-N17-C18 -175°; C2 on C3 equatorial; C7 on C6 axial; C9 on C6 equatorial; C15 on C14 equatorial	0.017
3	C1-C2-C3-C4 -7°; C5-C6-C7-O8 -4°; C5-C6-C9-F10 59°; C13-C14-C15-O16 -54°; C14-C15-N17-C18 177°; C2 on C3 equatorial; C7 on C6 axial; C9 on C6 equatorial; C15 on C14 equatorial	0.057
4	C1-C2-C3-C4 -7°; C5-C6-C7-O8 -3°; C5-C6-C9-F10 -61°; C13-C14-C15-O16 -59°; C14-C15-N17-C18 179°; C2 on C3 equatorial; C7 on C6 axial; C9 on C6 equatorial; C15 on C14 equatorial	0.059

**C=C[C@H]1CC[C@@](C=O)(C(F)(F)F)C[C@@H]1C(=O)Nc1ccccc1**

conformer	shape	relative energy (eV)
1	C1-C2-C3-C4 -7°; C5-C6-C7-O8 -94°; C5-C6-C9-F10 -53°; C13-C14-C15-O16 -63°; C14-C15-N17-C18 178°; C2 on C3 equatorial; C7 on C6 equatorial; C9 on C6 axial; C15 on C14 equatorial	0.000
2	C1-C2-C3-C4 -116°; C5-C6-C7-O8 -15°; C5-C6-C9-F10 -179°; C13-C14-C15-O16 6°; C14-C15-N17-C18 180°	0.077
3	C1-C2-C3-C4 119°; C5-C6-C7-O8 -81°; C5-C6-C9-F10 -54°; C13-C14-C15-O16 115°; C14-C15-N17-C18 -179°; C2 on C3 equatorial; C7 on C6 equatorial; C9 on C6 axial; C15 on C14 equatorial	0.078
4	C1-C2-C3-C4 126°; C5-C6-C7-O8 0°; C5-C6-C9-F10 -54°; C13-C14-C15-O16 -17°; C14-C15-N17-C18 173°	0.081